**Calculated reaction enthalpies from bond strengths (isolated molecules, 298.15 K, bond dissociation enthalpies in kJ/mol, ±1.9 kJ/mol)**

NC1CCC(=O)N1 + Cl -> NC1CC(Cl)C(=O)N1 + [H][H]: ΔH 71.2 kJ/mol
  broken: C-H in NC1CCC(=O)N1 400.1, Cl-H in Cl 431.1
  formed: C-Cl in NC1CC(Cl)C(=O)N1 324.6, H-H in [H][H] 435.4

C=CCC(F)C#CC + ClCl -> Cl + C=CCC(F)(Cl)C#CC: ΔH -122.5 kJ/mol
  broken: H-C in C=CCC(F)C#CC 371.0, Cl-Cl in ClCl 242.0
  formed: H-Cl in Cl 431.1, C-Cl in C=CCC(F)(Cl)C#CC 304.4

CC(=O)CN=C=S + O -> CO + O=CCN=C=S: ΔH 94.9 kJ/mol
  broken: C-C in CC(=O)CN=C=S 355.4, O-H in O 496.4
  formed: C-O in CO 384.1, C-H in O=CCN=C=S 372.8